# Isomers, computed (isolated molecules, 298.15 K)

## C9H12O3 (±2 kJ/mol)

isomer: enthalpy above the lowest of these (kJ/mol)
- C=C[C@H](O/C=C/C(=C)C)C(=O)O: 0.0
- C=C[C@H](O/C=C/C(C)=O)C(C)=O: 4.1
- C=CO[C@H](/C=C/C(C)=O)C(C)=O: 9.6
- C=CC(C=C)O/C=C\CC(=O)O: 15.0
- C=CO[C@H](/C=C/C=O)CC(C)=O: 24.9
- C=C/C=C/[C@H](OC=C)C(=O)OC: 47.3
- C=C[C@H](C=O)O/C=C/CC(C)=O: 51.7
- CC#CCC(=O)C(=O)CCCO: 55.8
- O=C(CC1CC1)C(=O)C[C@H]1CO1: 94.6
- C=CO[C@H](/C=C/[C@@H]1CO1)C(C)=O: 131.7
- C=C[C@H](O/C=C/[C@@H]1CO1)C(C)=O: 136.5
- C=C[C@H](O/C=C/[C@@H]1CO1)[C@@H]1CO1: 259.6

## C9H16O2S (±0.9 kJ/mol)

- C1CC[C@H]2COCS[C@@H]2COC1: 0.0
- C1CC[C@H]2COCS[C@H]2COC1: 7.5

## C11H16BrF3N2O4S (±1.3 kJ/mol)

- C[C@](OC(F)(F)F)([C@H]1CCSCC[C@](Br)(C(N)=O)C1)[N+](=O)[O-]: 0.0
- C[C@](OC(F)(F)F)([C@@H]1CCSCC[C@](Br)(C(N)=O)C1)[N+](=O)[O-]: 4.3
- C[C@](OC(F)(F)F)([C@H]1CCSCC[C@@](Br)(C(N)=O)C1)[N+](=O)[O-]: 9.1
- C[C@](OC(F)(F)F)([C@@H]1CCSCC[C@@](Br)(C(N)=O)C1)[N+](=O)[O-]: 13.8